Electron affinities of radicals, calculated (isolated molecules, 298.15 K, machine-learned potential, ±0.4 kcal/mol)

radical,anion,electron affinity (kcal/mol)
CSCCCC[O],CSCCCC[O-],50.2